Vibrations (computed, gas phase, harmonic)

COC(=O)O[C@@H](C1CCCCC1)[P@@](C)CC(F)F, C12H21F2O3P

Vibrational wavenumbers, cm⁻¹: 27, 35, 39, 47, 54, 64, 94, 102, 131, 152, 159, 171, 182, 206, 213, 226, 261, 277, 294, 315, 354, 381, 410, 424, 437, 471, 485, 550, 568, 600, 701, 719, 767, 791, 800, 804, 814, 821, 863, 894, 907, 912, 917, 942, 970, 984, 999, 1015, 1058, 1072, 1087, 1101, 1125, 1127, 1146, 1149, 1164, 1190, 1212, 1223, 1231, 1233, 1252, 1291, 1296, 1304, 1316, 1324, 1336, 1348, 1368, 1373, 1384, 1389, 1392, 1393, 1408, 1424, 1464, 1475, 1480, 1485, 1487, 1491, 1493, 1498, 1499, 1510, 1511, 1792, 3003, 3009, 3016, 3020, 3021, 3025, 3040, 3045, 3069, 3072, 3076, 3077, 3077, 3082, 3088, 3098, 3114, 3129, 3143, 3153, 3184
Zero-point energy: 205.6 kcal/mol
Entropy at 298.15 K (vibrations below 60 cm^-1 counted as 60): 616.9 J/(mol K)
Rotational constants (GHz): 0.467, 0.235, 0.172

c1nncc(/N=N/c2cncs2)n1, C6H4N6S

Vibrational wavenumbers, cm⁻¹: 33, 63, 76, 133, 182, 254, 316, 344, 371, 485, 527, 570, 585, 612, 661, 704, 736, 789, 815, 832, 889, 906, 927, 948, 986, 1005, 1062, 1134, 1144, 1231, 1254, 1265, 1305, 1332, 1345, 1414, 1470, 1485, 1550, 1563, 1600, 3209, 3211, 3226, 3239
Zero-point energy: 68.3 kcal/mol
Entropy at 298.15 K (vibrations below 60 cm^-1 counted as 60): 426.2 J/(mol K)
Rotational constants (GHz): 2.875, 0.313, 0.286